Distorted molecules, calculated positions (Å), relaxed positions (Å), forces (eV/Å, ±0.009) and work on the way back, half of force times distance (eV). Atoms in the order of the SMILES, hydrogens last

# C=C[C@@H](C)N/C=C/SC

{"atoms": ["C", "C", "C", "C", "N", "C", "C", "S", "C", "H", "H", "H", "H", "H", "H", "H", "H", "H", "H", "H", "H", "H"],
 "positions": [[-1.67, 1.35, 0.37], [-0.69, 1.34, -0.48], [-0.4, 0.43, -1.43], [-0.46, 1.07, -2.84], [1.05, -0.05, -1.08], [1.23, -0.84, 0.0], [0.57, -1.41, 0.74], [1.03, -2.47, 1.93], [0.82, -1.76, 3.45], [-2.46, 0.55, 0.25], [-2.04, 1.97, 1.09], [-0.11, 2.41, -0.36], [-1.09, -0.4, -1.66], [0.28, 1.99, -3.01], [-1.37, 1.41, -3.22], [-0.03, 0.31, -3.85], [1.71, 0.59, -1.66], [2.38, -1.05, -0.09], [-0.53, -1.26, 0.61], [1.24, -0.42, 3.65], [-0.41, -1.52, 3.33], [1.0, -2.35, 4.08]],
 "relaxed_positions": [[-1.81, 1.36, 0.34], [-0.74, 1.48, -0.44], [-0.32, 0.47, -1.48], [-0.39, 1.08, -2.87], [1.03, -0.03, -1.26], [1.35, -0.81, -0.17], [0.49, -1.41, 0.67], [1.09, -2.55, 1.86], [0.69, -1.68, 3.39], [-2.46, 0.5, 0.27], [-2.07, 2.12, 1.06], [-0.1, 2.35, -0.35], [-1.0, -0.38, -1.43], [0.28, 1.94, -2.94], [-1.4, 1.43, -3.08], [-0.09, 0.35, -3.62], [1.76, 0.56, -1.6], [2.41, -0.98, -0.05], [-0.57, -1.26, 0.61], [1.24, -0.75, 3.45], [-0.38, -1.48, 3.44], [0.97, -2.33, 4.21]],
 "forces": [[-3.5, -3.94, -0.92], [0.23, 7.75, 4.12], [2.96, -3.37, -5.16], [5.57, -0.37, -3.44], [-3.26, 2.89, -4.32], [16.42, 8.23, -12.66], [-14.02, -6.78, 10.52], [2.83, -3.6, -0.95], [-6.68, 14.46, -8.34], [1.13, 0.3, 0.18], [0.19, 2.38, 1.66], [-0.53, -2.99, -0.84], [0.19, -0.21, 1.44], [-1.39, -1.74, 0.77], [-1.87, 0.34, 0.12], [-1.25, 1.79, 3.37], [-0.9, -2.26, 2.34], [-1.7, 0.21, 1.17], [0.57, -0.22, 0.48], [-0.67, -4.29, -0.48], [3.03, -0.42, 1.46], [2.64, -8.16, 9.49]],
 "work": [[0.24], [0.62], [0.18], [0.24], [0.45], [2.18], [0.19], [0.26], [1.26], [-0.01], [0.15], [0.08], [0.17], [0.07], [0.04], [0.46], [0.08], [0.01], [-0.01], [0.76], [0.12], [0.5]]}

Sum of the work: 8.05 eV. Energy above the relaxed shape: 8.04 eV

# C[C@@H](CCO)OC(=O)CO

{"atoms": ["C", "C", "C", "C", "O", "O", "C", "O", "C", "O", "H", "H", "H", "H", "H", "H", "H", "H", "H", "H", "H", "H"],
 "positions": [[-1.12, 2.28, 0.39], [-0.53, 0.99, -0.22], [0.6, 1.19, -1.22], [1.18, -0.07, -1.8], [0.2, -0.79, -2.58], [-0.03, 0.24, 0.96], [-0.28, -1.07, 0.9], [-0.76, -1.78, 0.03], [0.25, -1.74, 2.16], [0.05, -3.16, 2.15], [-1.88, 2.12, 1.09], [-0.3, 2.81, 0.86], [-1.47, 2.88, -0.46], [-1.36, 0.4, -0.72], [0.23, 1.85, -2.05], [1.4, 1.74, -0.68], [1.97, 0.18, -2.52], [1.59, -0.71, -1.02], [-0.34, -1.31, -1.87], [1.34, -1.56, 2.26], [-0.24, -1.32, 3.02], [-0.37, -3.32, 1.28]],
 "relaxed_positions": [[-1.09, 2.28, 0.35], [-0.55, 0.98, -0.22], [0.6, 1.2, -1.19], [1.16, -0.07, -1.8], [0.19, -0.79, -2.54], [-0.07, 0.21, 0.92], [-0.25, -1.1, 0.91], [-0.76, -1.73, 0.02], [0.25, -1.75, 2.18], [0.03, -3.13, 2.15], [-1.9, 2.08, 1.05], [-0.3, 2.82, 0.86], [-1.47, 2.9, -0.46], [-1.34, 0.41, -0.69], [0.22, 1.84, -2.0], [1.39, 1.75, -0.68], [1.95, 0.19, -2.5], [1.6, -0.7, -1.03], [-0.34, -1.27, -1.91], [1.31, -1.52, 2.27], [-0.26, -1.29, 3.03], [-0.39, -3.32, 1.3]],
 "forces": [[1.97, -0.19, -2.21], [-1.7, 0.06, 0.13], [0.26, 1.29, 0.15], [-0.47, -0.25, -1.33], [-0.94, -1.09, 2.42], [-0.93, -0.92, -1.57], [1.08, -1.17, 1.0], [0.01, 1.35, 0.02], [0.75, -0.76, 0.13], [-0.22, 0.86, -0.55], [-1.19, -0.46, 0.87], [0.08, 0.26, 0.15], [-0.13, 0.04, 0.38], [1.06, 0.46, 0.8], [0.26, -0.6, 0.81], [-0.34, -0.15, -0.38], [-0.2, -0.07, 0.52], [0.22, -0.15, 0.15], [1.25, 1.24, -1.9], [-0.7, 0.14, -0.21], [-0.19, 0.24, 0.35], [0.09, -0.17, 0.25]],
 "work": [[0.07], [0.02], [0.01], [0.0], [0.05], [0.06], [0.04], [0.03], [0.01], [0.02], [0.0], [0.0], [0.0], [0.02], [0.02], [0.0], [0.01], [0.0], [0.06], [0.01], [0.01], [0.0]]}

Sum of the work: 0.46 eV. Energy above the relaxed shape: 0.44 eV

# CC(C)CSCF

{"atoms": ["C", "C", "C", "C", "S", "C", "F", "H", "H", "H", "H", "H", "H", "H", "H", "H", "H", "H"],
 "positions": [[0.72, -1.69, -0.38], [0.59, -0.4, -0.32], [1.38, 0.4, -1.24], [-0.73, 0.35, -0.55], [-2.1, -0.16, 0.65], [-1.65, 0.89, 2.18], [-0.51, 0.36, 2.73], [0.25, -2.15, -1.43], [1.66, -2.15, -0.31], [0.05, -2.2, 0.32], [0.88, 0.13, 0.64], [2.46, 0.12, -1.16], [1.65, 1.49, -1.3], [1.12, 0.11, -2.29], [-0.64, 1.37, -0.66], [-1.21, 0.16, -1.45], [-1.14, 1.86, 1.96], [-2.4, 1.03, 2.94]],
 "relaxed_positions": [[0.59, -1.69, -0.42], [0.58, -0.17, -0.31], [1.52, 0.45, -1.34], [-0.82, 0.4, -0.53], [-2.08, -0.11, 0.68], [-1.57, 0.85, 2.09], [-0.5, 0.29, 2.77], [0.27, -2.0, -1.41], [1.59, -2.08, -0.25], [-0.08, -2.14, 0.31], [0.91, 0.11, 0.69], [2.54, 0.08, -1.2], [1.54, 1.53, -1.25], [1.21, 0.19, -2.35], [-0.8, 1.49, -0.54], [-1.21, 0.07, -1.49], [-1.27, 1.85, 1.78], [-2.42, 0.89, 2.77]],
 "forces": [[-3.04, -10.72, -2.91], [-1.26, 13.05, 2.78], [5.06, 0.37, -3.97], [-2.03, -3.17, 2.38], [0.62, 1.92, 1.14], [2.01, 0.65, -2.17], [0.41, -1.52, 1.2], [1.26, 1.23, 2.07], [1.5, -0.12, 0.21], [0.19, 0.03, 0.27], [-0.1, -1.43, -0.1], [-0.44, -0.61, -0.17], [-1.78, -0.52, 0.93], [0.12, 0.27, 0.36], [0.57, 2.4, 0.91], [-0.73, -1.3, -2.05], [-1.76, -0.06, -0.87], [-0.59, -0.48, -0.01]],
 "work": [[0.26], [1.52], [0.56], [0.04], [0.07], [0.17], [0.08], [0.13], [-0.05], [-0.01], [0.01], [0.0], [0.11], [0.01], [0.15], [0.1], [0.19], [0.04]]}

Sum of the work: 3.36 eV. Energy above the relaxed shape: 3.20 eV

# CC#C[C@@H]1COC(=O)[C@H]1[C@H]1CO1

{"atoms": ["C", "C", "C", "C", "C", "O", "C", "O", "C", "C", "C", "O", "H", "H", "H", "H", "H", "H", "H", "H", "H", "H"],
 "positions": [[2.77, 2.45, -1.57], [1.76, 1.44, -1.28], [0.92, 0.6, -1.05], [-0.11, -0.38, -0.75], [-1.28, -0.36, -1.73], [-2.38, -0.92, -1.0], [-1.94, -0.7, 0.09], [-3.03, -1.1, 1.13], [-0.82, -0.18, 0.6], [-0.04, -0.78, 1.74], [-0.62, -1.56, 2.83], [0.06, -2.2, 1.74], [2.38, 3.22, -2.23], [3.64, 2.0, -2.05], [3.11, 2.93, -0.65], [0.33, -1.39, -0.75], [-1.12, -0.96, -2.61], [-1.53, 0.66, -2.01], [-0.97, 0.88, 0.78], [0.9, -0.27, 1.92], [-1.69, -1.72, 2.85], [-0.09, -1.6, 3.77]],
 "relaxed_positions": [[2.77, 2.45, -1.57], [1.76, 1.44, -1.28], [0.92, 0.6, -1.05], [-0.11, -0.38, -0.75], [-1.28, -0.36, -1.73], [-2.38, -0.92, -1.0], [-2.19, -0.79, 0.33], [-3.03, -1.1, 1.13], [-0.82, -0.18, 0.6], [-0.04, -0.78, 1.74], [-0.62, -1.56, 2.83], [0.06, -2.2, 1.74], [2.38, 3.22, -2.23], [3.64, 2.0, -2.05], [3.11, 2.93, -0.65], [0.33, -1.39, -0.75], [-1.12, -0.96, -2.61], [-1.53, 0.66, -2.01], [-0.97, 0.88, 0.78], [0.9, -0.27, 1.92], [-1.69, -1.72, 2.85], [-0.09, -1.6, 3.77]],
 "forces": [[0.02, 0.0, 0.03], [0.0, 0.02, 0.0], [0.04, -0.09, -0.21], [1.85, 0.58, -0.91], [1.19, 0.46, -2.99], [0.7, 0.1, -5.84], [-14.34, -5.52, 14.47], [5.58, 2.03, -4.41], [5.22, 2.58, -0.03], [-0.28, -0.55, 0.28], [-0.09, -0.01, 0.0], [0.1, 0.13, -0.03], [-0.01, 0.0, 0.0], [-0.01, 0.0, 0.0], [-0.01, 0.0, -0.01], [-0.03, -0.02, 0.03], [0.09, 0.1, -0.06], [-0.05, -0.02, 0.01], [0.07, 0.06, -0.02], [-0.06, 0.09, -0.13], [-0.09, 0.06, -0.18], [0.09, 0.02, 0.0]],
 "work": [[0.0], [0.0], [0.0], [0.0], [0.0], [0.0], [3.78], [0.0], [0.0], [0.0], [0.0], [0.0], [0.0], [0.0], [0.0], [0.0], [0.0], [0.0], [0.0], [0.0], [0.0], [0.0]]}

Sum of the work: 3.78 eV. Energy above the relaxed shape: 4.46 eV